## Geometry (calculated, isolated molecules, Å, at the energy minimum)

### CC(C)[C@H]1O[C@H]1c1cccs1, C9H12OS

Rotational constants (GHz): 1.738, 0.607, 0.583

23
C9H12OS
C -3.0673 -1.8748 0.4350
H -0.6242 1.8068 1.1839
H -3.9882 -2.1107 0.9399
H 2.9705 0.6894 1.4795
H 3.0024 1.8006 0.1105
C 2.6318 0.8327 0.4538
C -1.9545 -2.6517 0.2959
C 1.1107 0.7820 0.3746
H 0.9320 1.8841 -1.5148
H 0.7732 1.7814 2.2626
H 3.0781 0.0581 -0.1682
C 0.4634 1.8711 1.2222
H -1.8723 -3.6487 0.6999
H 0.0342 -2.4344 -0.6804
H 0.7691 -0.1930 0.7258
H -0.9910 0.6869 -2.4610
O 0.8596 -0.1869 -1.9248
H 0.7597 2.8615 0.8710
C -0.4774 0.2168 -1.6284
S -2.8742 -0.3539 -0.3314
C 0.6715 0.9340 -1.0524
C -0.9261 -2.0035 -0.4438
C -1.2810 -0.7479 -0.8493

### CC(C)[C@H]1O[C@@H]1c1cccs1, C9H12OS

Rotational constants (GHz): 2.337, 0.483, 0.436

23
C9H12OS
C -0.4898 0.4336 0.8256
H 0.6774 1.9965 -1.7302
S -3.1727 0.5251 0.0941
C 0.7286 -0.0004 0.1318
C 1.6332 1.4827 -1.6312
H -0.5608 1.4839 1.0917
C -3.3677 -1.9651 0.6196
H 3.9986 0.9662 -0.2592
C -2.0224 -1.6060 0.9103
H 1.7756 1.7835 0.4928
H 3.3076 -0.1191 0.9528
C 1.8345 0.9535 -0.2163
C -1.7695 -0.2846 0.6699
C 3.1863 0.2689 -0.0575
H -3.7707 -2.9575 0.7494
H 3.2782 -0.5637 -0.7571
C -4.1054 -0.9100 0.1664
H 1.6527 0.6651 -2.3536
H 2.4259 2.1806 -1.8972
H 0.6389 -0.8820 -0.4994
H -5.1418 -0.8952 -0.1235
O 0.5353 -0.2785 1.5234
H -1.2718 -2.2773 1.2974

### CC(C)[C@H]1O[C@H]1c1ccncc1, C10H13NO

Rotational constants (GHz): 1.727, 0.582, 0.561

25
C10H13NO
H 0.4911 -0.3774 -3.0971
N 1.3614 -1.1315 3.2671
H 0.8169 2.5093 0.1224
C -0.7942 -0.2616 -1.3587
H -0.2863 1.7879 -1.9472
C 1.9329 0.3843 1.4916
C -0.4482 1.1699 -1.0663
C 0.0786 -0.8431 3.0365
C 2.2622 -0.5155 2.4961
C -0.3564 0.0375 2.0526
C 0.3404 -0.9008 -2.1511
H -1.4077 0.2406 1.9116
H -0.9032 -0.7854 -0.4080
C -2.1159 -0.3303 -2.1140
C 0.2094 1.6112 0.1741
H 1.2768 -0.8744 -1.5938
C 0.5904 0.6657 1.2524
H -0.6405 -1.3418 3.6735
H 0.1100 -1.9404 -2.3796
H 2.7119 0.8551 0.9066
H -2.9153 0.1408 -1.5439
H -2.3946 -1.3653 -2.3088
H -2.0352 0.1817 -3.0748
H 3.2992 -0.7540 2.6950
O -1.1839 1.8377 -0.0367

### CC(C)[C@H]1O[C@@H]1c1ccncc1, C10H13NO

Rotational constants (GHz): 2.406, 0.456, 0.422

25
C10H13NO
H -4.5013 -0.6003 0.4082
H 2.0974 -2.1240 -2.0590
H 3.6768 -1.8713 -1.3175
H 2.6525 -0.3990 0.4004
C 2.3437 0.5673 -1.4956
H 3.3967 0.6456 -1.7626
O 0.3104 -1.4121 0.9885
H 0.7486 0.5724 1.5938
H -0.0112 -0.8832 -1.0304
C 0.6577 -0.6887 -0.1936
H 2.4152 -2.7357 -0.4320
H 2.0305 1.5145 -1.0571
H 1.7772 0.4177 -2.4163
N -4.0015 1.3275 0.9118
H -3.2717 3.1759 1.4342
C 2.1172 -0.5924 -0.5327
H -2.1710 -1.4690 0.4462
C -2.9965 2.1523 1.2145
C -3.6762 0.0595 0.6437
C 2.6067 -1.9115 -1.1174
H -0.8970 2.4799 1.5210
C -1.3385 0.4424 0.9688
C -1.6641 1.7626 1.2613
C -2.3764 -0.4294 0.6573
C 0.0749 -0.0008 0.9645